Conformers of CC(=O)Nc1nsc(/C(=C\c2nccn2B(O)O)C(N)=O)n1, computed (gas phase, atoms numbered as in the SMILES, hydrogens last, machine-learned potential, ±0.4 kJ/mol)

conformer: shape, ΔE (kJ/mol)
1: C1-C2-N4-C5 -2°; C2-N4-C5-N6 0°; S7-C8-C9-C10 -63°; C9-C10-C11-N12 -19°; C14-N15-B16-O17 -3°; hydrogen bond N20-H···N22 2.18 Å, 0.0
2: C1-C2-N4-C5 4°; C2-N4-C5-N6 156°; S7-C8-C9-C10 -65°; C9-C10-C11-N12 -22°; C14-N15-B16-O17 176°; hydrogen bond N20-H···N22 2.20 Å, 3.7
3: C1-C2-N4-C5 -175°; C2-N4-C5-N6 147°; S7-C8-C9-C10 47°; C9-C10-C11-N12 30°; C14-N15-B16-O17 6°; hydrogen bond N20-H···N22 2.01 Å, 6.4
4: C1-C2-N4-C5 -2°; C2-N4-C5-N6 -176°; S7-C8-C9-C10 148°; C9-C10-C11-N12 -53°; C14-N15-B16-O17 -174°, 7.4
5: C1-C2-N4-C5 177°; C2-N4-C5-N6 -8°; S7-C8-C9-C10 -62°; C9-C10-C11-N12 -22°; C14-N15-B16-O17 176°; hydrogen bond N20-H···N22 2.18 Å, 15.5